Bond lengths and angles of C=C(C)CC(=O)OC(=O)CS(C)(=O)=O, calculated (gas phase, atoms numbered as in the SMILES, hydrogens last)

bond: length (Å)
C1=C2: 1.333
C2-C3: 1.498
C2-C4: 1.501
C4-C5: 1.500
C5=O6: 1.194
C5-O7: 1.388
O7-C8: 1.370
C8=O9: 1.194
C8-C10: 1.509
C10-S11: 1.788
S11-C12: 1.763
S11=O13: 1.435
S11=O14: 1.429

angle: value (degrees)
C1-C2-C3: 123.0
C1-C2-C4: 120.5
C3-C2-C4: 116.5
C2-C4-C5: 113.2
C4-C5-O6: 128.0
C4-C5-O7: 109.5
O6-C5-O7: 122.4
C5-O7-C8: 122.1
O7-C8-O9: 119.0
O7-C8-C10: 117.9
O9-C8-C10: 122.7
C8-C10-S11: 112.7
C10-S11-C12: 103.7
C10-S11-O13: 107.9